Electron affinities of radicals, calculated (isolated molecules, 298.15 K, ±0.02 eV):

radical: anion | electron affinity (eV)
CS[CH]C(=O)c1cccc(N(C)C)c1: CS[CH-]C(=O)c1cccc(N(C)C)c1 | 1.951
[O]CCC=CCCc1ccccc1: [O-]CCC=CCCc1ccccc1 | 2.196
[CH2]C(=O)c1ccc(C=C)nn1: C=Cc1ccc(C([CH2-])=O)nn1 | 2.276
C=NOC(=O)[CH]C(F)(F)F: C=NOC(=O)[CH-]C(F)(F)F | 2.920
COc1nc(C([O])=O)co1: COc1nc(C(=O)[O-])co1 | 3.648